Calculated positions (Å), relaxed molecules. Atoms in the order of the SMILES, hydrogens last

atom x y z
C1 2.503 -2.598 1.466
C2 2.020 -1.613 1.973
C3 1.464 -0.457 2.589
C4 0.519 0.315 2.015
C5 -0.057 0.079 0.709
C6 -0.990 0.884 0.177
C7 -1.594 0.742 -1.162
C8 -1.010 -0.163 -2.204
C9 -0.878 1.325 -2.361
H10 2.926 -3.464 1.021
H11 1.834 -0.204 3.573
H12 0.159 1.176 2.567
H13 0.296 -0.788 0.164
H14 -1.332 1.733 0.762
H15 -2.670 0.855 -1.184
H16 -1.697 -0.681 -2.854
H17 -0.118 -0.716 -1.954
H18 -1.471 1.818 -3.116
H19 0.095 1.755 -2.178

Bonds of each atom but hydrogen, with their lengths:
C1: C2 1.209, H10 1.062
C2: C1 1.209, C3 1.423
C3: C2 1.423, C4 1.349, H11 1.081
C4: C3 1.349, C5 1.447, H12 1.084
C5: C4 1.447, C6 1.342, H13 1.083
C6: C5 1.342, C7 1.476, H14 1.086
C7: C6 1.476, C8 1.499, C9 1.513, H15 1.082
C8: C7 1.499, C9 1.502, H16 1.078, H17 1.079
C9: C7 1.513, C8 1.502, H18 1.079, H19 1.079

Double bonds: C3=C4, C5=C6
Triple bond: C1#C2

SMILES: C#C/C=C\C=C\C1CC1

atom x y z
N1 -0.703 0.671 2.417
C2 -1.761 0.172 1.551
C3 -2.906 -0.290 2.418
F4 -3.402 0.788 3.142
C5 -1.245 -1.009 0.726
C6 -0.127 -0.604 -0.193
C7 -0.405 0.006 -1.417
C8 0.617 0.425 -2.256
C9 1.940 0.237 -1.871
C10 3.050 0.648 -2.792
F11 3.383 -0.339 -3.637
F12 4.160 0.975 -2.123
F13 2.711 1.701 -3.545
C14 2.238 -0.370 -0.657
C15 1.205 -0.785 0.175
H16 -1.062 1.420 2.994
H17 0.053 1.055 1.864
H18 -2.149 0.934 0.862
H19 -3.723 -0.686 1.816
H20 -2.564 -1.036 3.133
H21 -0.898 -1.782 1.413
H22 -2.069 -1.418 0.139
H23 -1.435 0.152 -1.718
H24 0.391 0.896 -3.201
H25 3.267 -0.510 -0.361
H26 1.435 -1.253 1.124

Bonds of each atom but hydrogen, with their lengths:
N1: C2 1.455, H16 1.011, H17 1.012
C2: N1 1.455, C3 1.509, C5 1.530, H18 1.098
C3: C2 1.509, F4 1.390, H19 1.089, H20 1.088
F4: C3 1.390
C5: C2 1.530, C6 1.503, H21 1.091, H22 1.091
C6: C5 1.503, C7 1.396, C15 1.394
C7: C6 1.396, C8 1.387, H23 1.083
C8: C7 1.387, C9 1.391, H24 1.080
C9: C8 1.391, C10 1.500, C14 1.390
C10: C9 1.500, F11 1.341, F12 1.337, F13 1.338
F11: C10 1.341
F12: C10 1.337
F13: C10 1.338
C14: C9 1.390, C15 1.390, H25 1.080
C15: C6 1.394, C14 1.390, H26 1.083

Aromatic bonds: C6:C7, C6:C15, C7:C8, C8:C9, C9:C14, C14:C15

SMILES: N[C@H](CF)Cc1ccc(C(F)(F)F)cc1

atom x y z
C1 -2.221 2.890 0.497
C2 -1.965 1.723 0.339
C3 -1.607 0.319 0.159
C4 -0.098 0.139 0.153
O5 0.174 -1.253 0.019
Si6 1.669 -1.873 0.057
C7 2.653 -1.183 -1.358
N8 3.255 -0.730 -2.239
H9 -2.462 3.914 0.634
H10 -2.031 -0.281 0.964
H11 -2.014 -0.056 -0.779
H12 0.328 0.518 1.084
H13 0.345 0.688 -0.680
H14 2.405 -1.494 1.272
H15 1.568 -3.321 -0.119

Bonds of each atom but hydrogen, with their lengths:
C1: C2 1.205, H9 1.061
C2: C1 1.205, C3 1.460
C3: C2 1.460, C4 1.520, H10 1.090, H11 1.089
C4: C3 1.520, O5 1.425, H12 1.092, H13 1.092
O5: C4 1.425, Si6 1.619
Si6: O5 1.619, C7 1.856, H14 1.470, H15 1.462
C7: Si6 1.856, N8 1.159
N8: C7 1.159

Triple bonds: C1#C2, C7#N8

SMILES: C#CCCO[SiH2]C#N

atom x y z
O1 0.140 1.242 -2.277
C2 -0.271 1.301 -1.166
C3 -0.148 0.341 -0.071
C4 0.518 -0.794 -0.306
C5 0.725 -1.861 0.705
O6 0.119 -1.488 1.922
N7 -1.074 2.590 -0.789
O8 -1.497 2.666 0.355
O9 -1.211 3.411 -1.669
H10 -0.590 0.565 0.884
H11 0.943 -0.966 -1.288
H12 1.802 -2.021 0.825
H13 0.301 -2.794 0.315
H14 0.246 -2.193 2.558

Bonds of each atom but hydrogen, with their lengths:
O1: C2 1.186
C2: O1 1.186, C3 1.461, N7 1.565
C3: C2 1.461, C4 1.337, H10 1.076
C4: C3 1.337, C5 1.484, H11 1.084
C5: C4 1.484, O6 1.410, H12 1.095, H13 1.097
O6: C5 1.410, H14 0.958
N7: C2 1.565, O8 1.222, O9 1.211
O8: N7 1.222
O9: N7 1.211

Double bonds: O1=C2, C3=C4, N7=O8

SMILES: O=C(/C=C/CO)[N+](=O)[O-]